Computed bond strengths (gas phase, 298.15 K, ±3 kJ/mol)

**CCc1ncc(Cc2ccccc2)cn1**

bond: radicals formed; bond dissociation enthalpy (kJ/mol)
C-H: CCc1ncc(Cc2cc[c]cc2)cn1 + hydrogen atom ([H]); 473
C-H: CCc1ncc(Cc2[c]cccc2)cn1 + hydrogen atom ([H]); 471
C-H: CCc1ncc(Cc2c[c]ccc2)cn1 + hydrogen atom ([H]); 471
C-H: CCc1n[c]c(Cc2ccccc2)cn1 + hydrogen atom ([H]); 442
C-H: [CH2]Cc1ncc(Cc2ccccc2)cn1 + hydrogen atom ([H]); 428
C-C: ethyl radical ([CH2]C) + [c]1ncc(Cc2ccccc2)cn1; 426
C-C: CCc1nc[c]cn1 + benzyl radical ([CH2]c1ccccc1); 387
C-C: [CH2]c1cnc(CC)nc1 + phenyl radical ([c]1ccccc1); 380
C-H: C[CH]c1ncc(Cc2ccccc2)cn1 + hydrogen atom ([H]); 369
C-H: CCc1ncc([CH]c2ccccc2)cn1 + hydrogen atom ([H]); 348
C-C: methyl radical ([CH3]) + [CH2]c1ncc(Cc2ccccc2)cn1; 335

**NCCOC(=O)c1cccc(C2CC2)c1**

C-H: NCCOC(=O)c1[c]c(C2CC2)ccc1 + hydrogen atom ([H]); 478
C-H: NCCOC(=O)c1[c]ccc(C2CC2)c1 + hydrogen atom ([H]); 476
C-C: NCCOC(=O)c1c[c]ccc1 + [CH]1CC1; 474
C-H: NCCOC(=O)c1c[c]cc(C2CC2)c1 + hydrogen atom ([H]); 472
C-H: NCCOC(=O)c1cc[c]c(C2CC2)c1 + hydrogen atom ([H]); 470
C-H: NCCOC(=O)c1cccc(C2[CH]C2)c1 + hydrogen atom ([H]); 453
C-C: NCCO[C]=O + [c]1cccc(C2CC2)c1; 450
N-H: [NH]CCOC(=O)c1cccc(C2CC2)c1 + hydrogen atom ([H]); 422
C-O: NCC[O] + O=[C]c1cccc(C2CC2)c1; 419
C-H: NCCOC(=O)c1cccc([C]2CC2)c1 + hydrogen atom ([H]); 411
C-H: NC[CH]OC(=O)c1cccc(C2CC2)c1 + hydrogen atom ([H]); 410
C-H: N[CH]COC(=O)c1cccc(C2CC2)c1 + hydrogen atom ([H]); 380
C-O: [CH2]CN + [O]C(=O)c1cccc(C2CC2)c1; 377
C-N: amino radical ([NH2]) + [CH2]COC(=O)c1cccc(C2CC2)c1; 364
C-C: [CH2]N + [CH2]OC(=O)c1cccc(C2CC2)c1; 346